Reaction enthalpies from bond strengths (computed, gas phase, 298.15 K, bond dissociation enthalpies in kcal/mol, from a machine-learned potential, ±0.5 kcal/mol)

COCCBr + water (O) -> COCC(O)Br + hydrogen ([H][H])
Broken: C-H in COCCBr 99.8, O-H in water (O) 118.6
Formed: C-O in COCC(O)Br 97.9, H-H in hydrogen ([H][H]) 104.1
ΔH = 218.4 - 202.0 = 16.4 kcal/mol

COCCC(N)=O + hydrogen peroxide (OO) -> NC(=O)O + COCCO
Broken: C-C in COCCC(N)=O 89.5, O-O in hydrogen peroxide (OO) 50.1
Formed: C-O in NC(=O)O 109.2, C-O in COCCO 96.2
ΔH = 139.6 - 205.4 = -65.8 kcal/mol

COCCC1CC1 + chlorine (ClCl) -> COC(Cl)CC1CC1 + hydrogen chloride (Cl)
Broken: C-H in COCCC1CC1 95.5, Cl-Cl in chlorine (ClCl) 57.8
Formed: C-Cl in COC(Cl)CC1CC1 85.6, H-Cl in hydrogen chloride (Cl) 103.0
ΔH = 153.3 - 188.6 = -35.3 kcal/mol